# Calculated bonds broken and formed (gas phase, 298.15 K, bond dissociation enthalpies in kJ/mol, ±2 kJ/mol)

C=CC(CCO)OCC=CF + N (ammonia) → NCC=CF + C=CC(O)CCO
Broken: C-O in C=CC(CCO)OCC=CF 302.1, N-H in N (ammonia) 448.6
Formed: C-N in NCC=CF 295.1, O-H in C=CC(O)CCO 446.8
ΔH = 750.7 - 741.9 = 8.8 kJ/mol